**Computed heats of reaction (gas phase, 298.15 K, from a machine-learned potential, ±0.6 kcal/mol)**

reaction                                                                                                   type                                                            heat of reaction (kcal/mol)  Gibbs energy of reaction (kcal/mol)
Fc1ncc(Cl)nc1Cl + hydrogen chloride (Cl) ⇌ Fc1nccnc1Cl + chlorine (ClCl)                                   reverse of the chlorination of the aromatic ring                27.9                         27.5
O=[N+]([O-])c1cnc(F)c(Cl)n1 + water (O) ⇌ Fc1nccnc1Cl + nitric acid (O[N+](=O)[O-])                        reverse of the nitration of the aromatic ring with nitric acid  24.0                         22.7
O=[N+]([O-])c1cnc(Cl)c(F)n1 + water (O) ⇌ Fc1nccnc1Cl + nitric acid (O[N+](=O)[O-])                        reverse of the nitration of the aromatic ring with nitric acid  23.8                         22.6
Fc1nc(Cl)cnc1Cl + hydrogen chloride (Cl) ⇌ Fc1nccnc1Cl + chlorine (ClCl)                                   reverse of the chlorination of the aromatic ring                28.2                         27.7
CCCCBr + fluoroform (FC(F)F) ⇌ FC(F)(F)CCCBr + methane (C)                                                 reverse of the exchange of groups with methane                  -9.7                         -7.8
FC(F)(F)CCCCl + hydrogen bromide (Br) ⇌ FC(F)(F)CCCBr + hydrogen chloride (Cl)                             reverse of the exchange of bromine for chlorine                 -2.1                         -2.0
FC(F)(F)CCC(Cl)Br + hydrogen chloride (Cl) ⇌ FC(F)(F)CCCBr + chlorine (ClCl)                               reverse of the chlorination of a saturated carbon               26.3                         25.5
NCCCC(F)(F)F + hydrogen bromide (Br) ⇌ FC(F)(F)CCCBr + ammonia (N)                                         reverse of the exchange of bromine for amino                    -4.8                         -5.2
C=CCC(F)(F)F + hydrogen bromide (Br) ⇌ FC(F)(F)CCCBr                                                       reverse of the loss of hydrogen bromide                         -17.4                        -6.5
FC(F)(F)C(Cl)CCBr + hydrogen chloride (Cl) ⇌ FC(F)(F)CCCBr + chlorine (ClCl)                               reverse of the chlorination of a saturated carbon               25.7                         24.7
bromoethane (CCBr) + CCC(F)(F)F ⇌ FC(F)(F)CCCBr + methane (C)                                              reverse of the exchange of groups with methane                  -1.8                         0.4
C#Cc1cc(O)nc(C)n1 + isobutane (CC(C)C) ⇌ C#Cc1cc(O)nc(C(C)(C)C)n1 + methane (C)                            reverse of the exchange of groups with methane                  -4.2                         -1.4
C#Cc1cc(O)nc(C(C)(C)CCl)n1 + hydrogen chloride (Cl) ⇌ C#Cc1cc(O)nc(C(C)(C)C)n1 + chlorine (ClCl)           reverse of the chlorination of a saturated carbon               29.0                         28.3
C#Cc1nc(C(C)(C)C)nc(O)c1[N+](=O)[O-] + water (O) ⇌ C#Cc1cc(O)nc(C(C)(C)C)n1 + nitric acid (O[N+](=O)[O-])  reverse of the nitration of the aromatic ring with nitric acid  21.6                         19.9
C=Cc1cc(O)nc(C(C)(C)C)n1 ⇌ C#Cc1cc(O)nc(C(C)(C)C)n1 + hydrogen ([H][H])                                    reverse of the hydrogenation of the C#C bond to C=C             44.9                         35.9
C#Cc1nc(C(C)(C)C)nc(O)c1Cl + hydrogen chloride (Cl) ⇌ C#Cc1cc(O)nc(C(C)(C)C)n1 + chlorine (ClCl)           reverse of the chlorination of the aromatic ring                25.0                         24.5